# Bond dissociation enthalpies of NCc1cc(Br)no1 (calculated, gas phase, 298.15 K, ±1.9 kJ/mol)

| bond | radicals formed | bond dissociation enthalpy (kJ/mol) |
| --- | --- | --- |
| C-N | amino radical ([NH2]) + [CH2]c1cc(Br)no1 | 305.9 |
| C-C | [CH2]N + Brc1c[c]on1 | 435.8 |
| C-Br | NCc1c[c]no1 + bromine atom ([Br]) | 347.3 |
| N-H | [NH]Cc1cc(Br)no1 + hydrogen atom ([H]) | 421.3 |
| C-H | N[CH]c1cc(Br)no1 + hydrogen atom ([H]) | 328.5 |
| C-H | NCc1[c]c(Br)no1 + hydrogen atom ([H]) | 512.4 |